Calculated deprotonation enthalpies (gas phase, 298.15 K, ±0.02 eV)

**CC(C)(C)c1ccc(S(C)(=O)=O)nn1**

ion formed,atom,deprotonation enthalpy (eV)
[CH2-]S(=O)(=O)c1ccc(C(C)(C)C)nn1,C,15.618

**O=C1OC([N+](=O)[O-])CC1C1CC1**

ion formed,atom,deprotonation enthalpy (eV)
O=C1OC([N+](=O)[O-])C[C-]1C1CC1,C,15.234
O=C1O[C-]([N+](=O)[O-])CC1C1CC1,C,15.261

**CCCC(=O)c1cccc(S(C)(=O)=O)c1**

ion formed,atom,deprotonation enthalpy (eV)
CC[CH-]C(=O)c1cccc(S(C)(=O)=O)c1,C,15.222
[CH2-]S(=O)(=O)c1cccc(C(=O)CCC)c1,C,15.535

**O=C(O)c1cnc([N+](=O)[O-])cn1**

ion formed,atom,deprotonation enthalpy (eV)
O=C([O-])c1cnc([N+](=O)[O-])cn1,O,14.152

**C=CCCC(O)C=C**

ion formed,atom,deprotonation enthalpy (eV)
C=CCCC([O-])C=C,O,16.002

**O=CCNc1cccc(Cl)c1**

ion formed,atom,deprotonation enthalpy (eV)
O=C[CH-]Nc1cccc(Cl)c1,C,15.083
O=CC[N-]c1cccc(Cl)c1,N,15.175

**O=CC1CCC(=O)N1**

ion formed,atom,deprotonation enthalpy (eV)
O=CC1CCC(=O)[N-]1,N,15.206
O=C[C-]1CCC(=O)N1,C,15.234
O=CC1C[CH-]C(=O)N1,C,15.892

**NS(=O)(=O)c1cc(CCO)cnc1Cl**

ion formed,atom,deprotonation enthalpy (eV)
[NH-]S(=O)(=O)c1cc(CCO)cnc1Cl,N,14.444
NS(=O)(=O)c1cc(CC[O-])cnc1Cl,O,15.567

**FC(F)(F)C1CNc2ccccc2C1**

ion formed,atom,deprotonation enthalpy (eV)
FC(F)(F)C1C[N-]c2ccccc2C1,N,15.531

**COC(C)(O)B(O)O**

ion formed,atom,deprotonation enthalpy (eV)
COC(C)(O)B([O-])O,O,15.197
COC(C)([O-])B(O)O,O,15.420